**Bonds broken and formed (calculated, isolated molecules, 298.15 K, bond dissociation enthalpies in kcal/mol, machine-learned potential, ±0.6 kcal/mol)**

C#CC1CC(O)CO1 + ClCl (chlorine) → C#CC1(Cl)CC(O)CO1 + Cl (hydrogen chloride); broken C-H in C#CC1CC(O)CO1 83.8, Cl-Cl in ClCl (chlorine) 57.8; formed C-Cl in C#CC1(Cl)CC(O)CO1 70.4, H-Cl in Cl (hydrogen chloride) 103.0; ΔH 141.6 - 173.4 = -31.8 kcal/mol

Cc1ccc(C2C=CC(C#N)C=C2)cc1 + Cl (hydrogen chloride) → Cc1ccc(C2C=CC(C#N)C=C2)c(Cl)c1 + [H][H] (hydrogen); broken C-H in Cc1ccc(C2C=CC(C#N)C=C2)cc1 112.4, Cl-H in Cl (hydrogen chloride) 103.0; formed C-Cl in Cc1ccc(C2C=CC(C#N)C=C2)c(Cl)c1 96.6, H-H in [H][H] (hydrogen) 104.1; ΔH 215.4 - 200.7 = 14.7 kcal/mol